# Computed heats of reaction (isolated molecules, 298.15 K, from a machine-learned potential, ±0.03 eV)

reaction	type	reaction enthalpy (eV)	ΔG (eV)
N#CC(N)(C#N)Cc1ccc(Cl)cc1 + Cl → N#CC(N)(C#N)Cc1ccccc1 + ClCl	reverse of the chlorination of the aromatic ring	1.220	1.201
N#CC(N)(C#N)Cc1cccc([N+](=O)[O-])c1 + O → N#CC(N)(C#N)Cc1ccccc1 + O[N+](=O)[O-]	reverse of the nitration of the aromatic ring with nitric acid	1.259	1.193
C=O + CC(N)(C#N)CB(O)O → N#CC(N)(C=O)CB(O)O + C	reverse of the exchange of groups with methane	-0.392	-0.338
N#CC(N)(C=NO)CB(O)O + O → N#CC(N)(C=O)CB(O)O + NO	reverse of the oxime formation	0.566	0.495